Calculated geometry (gas phase, Å, at the energy minimum)

21
C6H11NO3
H -1.25 -0.86 -1.85
C 0.12 -2.33 -2.04
C 0.05 1.62 1.07
H 0.28 4.19 0.55
H 0.94 -1.65 1.74
H -1.51 -1.80 -3.15
H 0.16 -3.36 -2.41
H 1.50 -2.75 -0.43
H -1.41 3.80 0.93
H 0.88 -1.76 -2.58
N -1.23 -1.82 -2.18
H 0.68 0.47 2.82
C 0.64 -0.79 1.16
H -0.23 -2.93 -0.01
C 0.50 -2.35 -0.58
O -0.26 1.73 -0.10
H -0.39 4.62 2.15
O 0.02 2.66 1.93
C -0.40 3.89 1.35
C 0.48 0.40 1.76
O 0.46 -0.99 -0.15

Structure: COC(=O)/C=C\OCCN

17
C6H7NO3
H -1.30 2.29 -0.51
H 2.54 1.21 -0.12
H -2.28 -1.64 -1.87
O -2.20 -0.28 0.40
O -0.72 -0.41 -1.29
O 0.62 1.72 -0.39
H -0.82 1.75 1.10
C 2.47 -0.46 1.91
C -1.29 0.18 -0.25
N 3.37 -1.01 2.39
C 1.55 1.03 0.28
H -1.12 -2.37 -0.74
H 0.39 0.00 1.75
C -1.23 -1.71 -1.60
H -0.64 -2.07 -2.43
C 1.36 0.21 1.32
C -0.71 1.56 0.04

Structure: COC(=O)CO/C=C/C#N

17
C6H7NO3
H -0.61 2.53 2.30
O 0.71 1.74 1.05
C -0.56 1.92 1.41
H -0.28 -2.67 -0.89
C 0.79 -2.52 -1.03
H 1.34 -3.01 -0.23
C 0.80 -0.48 0.07
N -2.06 -0.03 -1.20
H 2.06 1.19 -0.33
H -2.62 1.81 1.35
C -1.88 0.66 -0.28
O 0.44 -0.99 1.10
C -1.72 1.50 0.85
H 0.42 1.35 -0.97
H 1.10 -2.90 -2.00
C 1.01 1.01 -0.12
O 1.07 -1.12 -1.06

Structure: COC(=O)CO/C=C\C#N

25
C8H14O3
H 3.50 2.29 -0.10
H -1.04 1.78 -1.32
H -2.99 -2.96 1.45
C -1.57 -0.68 -1.54
O -0.29 -0.14 -1.59
H -2.33 0.04 -1.87
H 2.92 -0.06 1.82
H 1.15 0.09 1.88
C -1.94 -1.16 -0.15
C -3.64 -2.16 1.11
H -1.60 -1.53 -2.22
O -3.19 -1.66 -0.16
C -0.20 1.13 -1.08
H 1.89 -0.28 -0.45
C 2.03 0.70 -0.01
C 2.07 0.55 1.51
H 3.32 1.40 -1.61
C 3.34 1.30 -0.53
H 4.18 0.68 -0.25
O -1.24 -1.12 0.82
H 2.17 1.53 1.99
H -4.64 -2.53 0.94
C 0.86 1.56 -0.40
H -3.64 -1.36 1.84
H 0.87 2.60 -0.10

Structure: COC(=O)CO/C=C\C(C)C

23
C8H12O3
H 1.50 -3.37 -1.62
H 0.08 2.08 4.30
C 1.89 -2.48 -2.09
H 2.96 -2.36 -2.02
C -0.97 2.13 4.03
C 1.20 -1.97 -3.32
C -0.25 -1.30 -1.32
H -1.73 -0.41 -0.08
C 1.04 -1.24 -2.02
C -0.58 1.43 1.84
H -1.87 1.87 0.20
C -0.79 -0.31 -0.60
H -1.46 2.97 4.52
C -0.79 1.80 0.38
H 0.34 -2.53 -3.68
H -0.36 2.78 0.21
H -1.46 1.20 4.30
H 1.80 -1.51 -4.09
O -1.12 2.38 2.62
O -0.02 0.45 2.24
H 1.56 -0.30 -1.92
O -0.17 0.91 -0.49
H -0.82 -2.23 -1.37

Structure: COC(=O)CO/C=C\C1CC1

20
C6H10O4
H 0.62 -2.30 -1.06
H -3.05 0.22 1.64
C 2.37 -1.28 0.70
H 1.12 -1.38 2.18
O -0.34 -0.73 -1.85
C -0.46 0.67 -1.88
C 0.59 -1.22 -1.00
C -1.05 1.29 -0.62
H 0.50 1.15 -2.06
O -1.84 0.45 0.04
H 3.37 -0.88 0.60
H -1.64 1.28 1.93
H -1.13 0.90 -2.70
H -3.01 1.88 0.98
O 2.04 -1.13 2.08
H 2.40 -2.34 0.42
O -0.84 2.43 -0.30
C 1.41 -0.55 -0.19
H 1.38 0.53 -0.11
C -2.43 1.00 1.23

Structure: COC(=O)CO/C=C/CO